## Tautomers, calculated (gas phase, 298.15 K, machine-learned potential, ±0.02 eV)

{"tautomer_a": "CC(=O)c1cccc(C=CCN(C)C)c1", "tautomer_b": "C=C(O)c1cccc(C=CCN(C)C)c1", "delta_h_a_to_b_ev": 0.538, "delta_g_a_to_b_ev": 0.554}
{"tautomer_a": "NCCCC[N+](=O)[O-]", "tautomer_b": "NCCCC=[N+]([O-])O", "delta_h_a_to_b_ev": 0.546, "delta_g_a_to_b_ev": 0.526}
{"tautomer_a": "C=CC(C#CC)NC=CN", "tautomer_b": "C=CC(C#CC)NCC=N", "delta_h_a_to_b_ev": 0.045, "delta_g_a_to_b_ev": 0.058}
{"tautomer_a": "Cc1nc(Cl)co1", "tautomer_b": "C=C1NC(Cl)=CO1", "delta_h_a_to_b_ev": 1.175, "delta_g_a_to_b_ev": 1.189}
{"tautomer_a": "CC(=O)c1cccnc1C1CCC1", "tautomer_b": "C=C(O)c1cccnc1C1CCC1", "delta_h_a_to_b_ev": 0.474, "delta_g_a_to_b_ev": 0.480}
{"tautomer_a": "CC(=O)Nc1cc(S(C)(=O)=O)n[nH]1", "tautomer_b": "C=C(O)NC1=NN=C(S(C)(=O)=O)C1", "delta_h_a_to_b_ev": 1.605, "delta_g_a_to_b_ev": 1.621}
{"tautomer_a": "CC(=O)Nc1cc(S(C)(=O)=O)n[nH]1", "tautomer_b": "C=C(O)N=C1CC(S(C)(=O)=O)=NN1", "delta_h_a_to_b_ev": 1.637, "delta_g_a_to_b_ev": 1.642}
{"tautomer_a": "CC(=O)Nc1cc(S(C)(=O)=O)n[nH]1", "tautomer_b": "CC(=O)N=c1cc(S(C)(=O)=O)[nH][nH]1", "delta_h_a_to_b_ev": 0.863, "delta_g_a_to_b_ev": 0.870}
{"tautomer_a": "CC(=O)Nc1cc(S(C)(=O)=O)n[nH]1", "tautomer_b": "C=C(O)N=c1cc(S(C)(=O)=O)[nH][nH]1", "delta_h_a_to_b_ev": 1.922, "delta_g_a_to_b_ev": 1.951}